Calculated proton affinities (isolated molecules, 298.15 K, ±0.02 eV)

CC(C)NC(C#N)C(=O)O

ion formed: atom, proton affinity (eV)
CC(C)[NH2+]C(C#N)C(=O)O: N, 9.179
CC(C)NC(C#[NH+])C(=O)O: N, 8.212

CS(=O)(=O)c1ccc2cc(C(N)=O)oc2c1

CS(=O)(=O)c1ccc2cc(C(N)=[OH+])oc2c1: O, 8.944
CS(=O)(=[OH+])c1ccc2cc(C(N)=O)oc2c1: O, 8.566

CCC1NC1c1ccncc1

CCC1NC1c1cc[nH+]cc1: N, 9.998
CCC1[NH2+]C1c1ccncc1: N, 9.525